Proton affinities of C=CC(OCC=CC#N)Oc1ccccc1, calculated (isolated molecules, 298.15 K, from a machine-learned potential, ±0.6 kcal/mol):

| ion formed | atom | proton affinity (kcal/mol) |
| --- | --- | --- |
| C=CC(OCC=CC#[NH+])Oc1ccccc1 | N | 205.5 |
| C=CC(OCC=CC#N)[OH+]c1ccccc1 | O | 203.3 |